Computed conformers (isolated molecules, atoms numbered as in the SMILES, hydrogens last, ±0.004 eV)

N#CCC[C@H](C#N)CCl

conformer: shape, ΔE (eV)
1: C2-C3-C4-C5 -61°; C3-C4-C5-C6 -61°; C4-C5-C8-Cl9 -65°, 0.000
2: C2-C3-C4-C5 -61°; C3-C4-C5-C6 -61°; C4-C5-C8-Cl9 60°, 0.004
3: C2-C3-C4-C5 53°; C3-C4-C5-C6 177°; C4-C5-C8-Cl9 54°, 0.018
4: C2-C3-C4-C5 -179°; C3-C4-C5-C6 -61°; C4-C5-C8-Cl9 -66°, 0.032
5: C2-C3-C4-C5 -176°; C3-C4-C5-C6 65°; C4-C5-C8-Cl9 -57°, 0.047

N#CCC[C@H](C#N)CN

1: C2-C3-C4-C5 -61°; C3-C4-C5-C6 -60°; C4-C5-C8-N9 61°; C5-C8-N9-H17 73°, 0.000
2: C2-C3-C4-C5 -61°; C3-C4-C5-C6 -62°; C4-C5-C8-N9 -180°; C5-C8-N9-H17 59°, 0.017
3: C2-C3-C4-C5 78°; C3-C4-C5-C6 61°; C4-C5-C8-N9 -56°; C5-C8-N9-H17 100°, 0.022
4: C2-C3-C4-C5 -63°; C3-C4-C5-C6 -61°; C4-C5-C8-N9 -178°; C5-C8-N9-H17 172°, 0.031
5: C2-C3-C4-C5 -177°; C3-C4-C5-C6 -58°; C4-C5-C8-N9 -176°; C5-C8-N9-H17 171°, 0.049